Bond dissociation enthalpy by substituent (computed, gas phase, 298.15 K, from a machine-learned potential, ±2 kJ/mol):

{"substituent": "methoxycarbonyl", "molecule": "COC(=O)CNCN", "product": "COC(=O)C[NH] + [CH2]N", "bond_dissociation_enthalpy_kj_per_mol": 330}
{"substituent": "methylsulfonyl", "molecule": "CS(=O)(=O)CNCN", "product": "CS(=O)(=O)C[NH] + [CH2]N", "bond_dissociation_enthalpy_kj_per_mol": 338}
{"substituent": "carboxy", "molecule": "NCNCC(=O)O", "product": "[CH2]N + [NH]CC(=O)O", "bond_dissociation_enthalpy_kj_per_mol": 331}
{"substituent": "cyclopropyl", "molecule": "NCNCC1CC1", "product": "[CH2]N + [NH]CC1CC1", "bond_dissociation_enthalpy_kj_per_mol": 327}
{"substituent": "fluoro", "molecule": "NCNCF", "product": "[CH2]N + [NH]CF", "bond_dissociation_enthalpy_kj_per_mol": 344}
{"substituent": "hydroxy", "molecule": "NCNCO", "product": "[CH2]N + [NH]CO", "bond_dissociation_enthalpy_kj_per_mol": 332}
{"substituent": "methylthio", "molecule": "CSCNCN", "product": "CSC[NH] + [CH2]N", "bond_dissociation_enthalpy_kj_per_mol": 333}
{"substituent": "carbamoyl", "molecule": "NCNCC(N)=O", "product": "[CH2]N + [NH]CC(N)=O", "bond_dissociation_enthalpy_kj_per_mol": 325}
{"substituent": "acetyl", "molecule": "CC(=O)CNCN", "product": "CC(=O)C[NH] + [CH2]N", "bond_dissociation_enthalpy_kj_per_mol": 332}
{"substituent": "nitro", "molecule": "NCNC[N+](=O)[O-]", "product": "[CH2]N + [NH]C[N+](=O)[O-]", "bond_dissociation_enthalpy_kj_per_mol": 343}
{"substituent": "hydroxymethyl", "molecule": "NCNCCO", "product": "[CH2]N + [NH]CCO", "bond_dissociation_enthalpy_kj_per_mol": 330}
{"substituent": "phenyl", "molecule": "NCNCc1ccccc1", "product": "[CH2]N + [NH]Cc1ccccc1", "bond_dissociation_enthalpy_kj_per_mol": 329}

{"substituent": "isopropyl", "molecule": "CC(C)CC(=O)OCC(=O)O", "product": "CC(C)CC([O])=O + [CH2]C(=O)O", "bond_dissociation_enthalpy_kj_per_mol": 347}
{"substituent": "trifluoromethyl", "molecule": "O=C(O)COC(=O)CC(F)(F)F", "product": "[CH2]C(=O)O + [O]C(=O)CC(F)(F)F", "bond_dissociation_enthalpy_kj_per_mol": 355}
{"substituent": "benzyl", "molecule": "O=C(O)COC(=O)CCc1ccccc1", "product": "[CH2]C(=O)O + [O]C(=O)CCc1ccccc1", "bond_dissociation_enthalpy_kj_per_mol": 349}
{"substituent": "aminomethyl", "molecule": "NCCC(=O)OCC(=O)O", "product": "NCCC([O])=O + [CH2]C(=O)O", "bond_dissociation_enthalpy_kj_per_mol": 355}
{"substituent": "vinyl", "molecule": "C=CCC(=O)OCC(=O)O", "product": "C=CCC([O])=O + [CH2]C(=O)O", "bond_dissociation_enthalpy_kj_per_mol": 348}
{"substituent": "azidocarbonyl", "molecule": "[N-]=[N+]=NC(=O)CC(=O)OCC(=O)O", "product": "[N-]=[N+]=NC(=O)CC([O])=O + [CH2]C(=O)O", "bond_dissociation_enthalpy_kj_per_mol": 354}
{"substituent": "carbamoyl", "molecule": "NC(=O)CC(=O)OCC(=O)O", "product": "NC(=O)CC([O])=O + [CH2]C(=O)O", "bond_dissociation_enthalpy_kj_per_mol": 356}
{"substituent": "peroxycarboxy", "molecule": "O=C(O)COC(=O)CC(=O)OO", "product": "[CH2]C(=O)O + [O]C(=O)CC(=O)OO", "bond_dissociation_enthalpy_kj_per_mol": 356}
{"substituent": "tert-butyl", "molecule": "CC(C)(C)CC(=O)OCC(=O)O", "product": "CC(C)(C)CC([O])=O + [CH2]C(=O)O", "bond_dissociation_enthalpy_kj_per_mol": 347}
{"substituent": "methyl", "molecule": "CCC(=O)OCC(=O)O", "product": "CCC([O])=O + [CH2]C(=O)O", "bond_dissociation_enthalpy_kj_per_mol": 347}
{"substituent": "fluoro", "molecule": "O=C(O)COC(=O)CF", "product": "[CH2]C(=O)O + [O]C(=O)CF", "bond_dissociation_enthalpy_kj_per_mol": 354}
{"substituent": "nitroamino", "molecule": "O=C(O)COC(=O)CN[N+](=O)[O-]", "product": "[CH2]C(=O)O + [O]C(=O)CN[N+](=O)[O-]", "bond_dissociation_enthalpy_kj_per_mol": 361}